Computed effects of one substituent (isolated molecules, 298.15 K, ±0.6 kcal/mol):

Bond dissociation enthalpy:

| substituent | molecule | product | bond dissociation enthalpy (kcal/mol) |
| --- | --- | --- | --- |
| aminomethyl | COC(=O)c1ccc2nc(CN)[nH]c2c1 | COC(=O)c1ccc2c(c1)[N]C(CN)=N2 + [H] | 101.3 |
| ethynyl | C#Cc1nc2ccc(C(=O)OC)cc2[nH]1 | C#CC1=Nc2ccc(C(=O)OC)cc2[N]1 + [H] | 100.6 |
| tert-butyl | COC(=O)c1ccc2nc(C(C)(C)C)[nH]c2c1 | COC(=O)c1ccc2c(c1)[N]C(C(C)(C)C)=N2 + [H] | 99.3 |
| trifluoromethyl | COC(=O)c1ccc2nc(C(F)(F)F)[nH]c2c1 | COC(=O)c1ccc2c(c1)[N]C(C(F)(F)F)=N2 + [H] | 101.5 |
| H | COC(=O)c1ccc2nc[nH]c2c1 | COC(=O)c1ccc2c(c1)[N]C=N2 + [H] | 101.2 |

| substituent | molecule | product | bond dissociation enthalpy (kcal/mol) |
| --- | --- | --- | --- |
| hydroxymethyl | C=CCC(C)CO | [CH2]C=C + C[CH]CO | 74.3 |
| methyl | C=CCC(C)C | [CH2]C=C + C[CH]C | 73.4 |
| ethyl | C=CCC(C)CC | [CH2]C=C + C[CH]CC | 73.0 |
| acetoxy | C=CCC(C)OC(C)=O | [CH2]C=C + C[CH]OC(C)=O | 74.5 |
| nitro | C=CCC(C)[N+](=O)[O-] | [CH2]C=C + C[CH][N+](=O)[O-] | 72.4 |

Hydrolysis of the C(=O)-O bond with O:

| substituent | molecule | product | reaction enthalpy (kcal/mol) |
| --- | --- | --- | --- |
| nitro | O=C(NCS)OC[N+](=O)[O-] | O=C(O)NCS + O=[N+]([O-])CO | 0.1 |
| methoxy | COCOC(=O)NCS | COCO + O=C(O)NCS | 1.4 |
| isopropyl | CC(C)COC(=O)NCS | CC(C)CO + O=C(O)NCS | 4.6 |
| carboxy | O=C(O)COC(=O)NCS | O=C(O)CO + O=C(O)NCS | 1.0 |
| amino | NCOC(=O)NCS | NCO + O=C(O)NCS | 3.6 |